**Conformers (computed, gas phase, atoms numbered as in the SMILES, hydrogens last, machine-learned potential, ±0.4 kJ/mol)**

CCO[C@H](O)C[C@@]1(F)C[C@@](N)(C(=O)O)CN1:

| conformer | shape | relative energy (kJ/mol) |
| --- | --- | --- |
| 1 | C1-C2-O3-C4 -177°; C2-O3-C4-O5 -69°; O3-C4-O5-H23 -65°; O3-C4-C6-C7 -65°; C4-C6-C7-F8 -178°; hydrogen bond O14-H···N11 1.88 Å; hydrogen bond N16-H···O3 2.16 Å | 0.0 |
| 2 | C1-C2-O3-C4 104°; C2-O3-C4-O5 -60°; O3-C4-O5-H23 -76°; O3-C4-C6-C7 54°; C4-C6-C7-F8 52°; hydrogen bond N16-H···O3 2.15 Å | 7.8 |
| 3 | C1-C2-O3-C4 -85°; C2-O3-C4-O5 -68°; O3-C4-O5-H23 -80°; O3-C4-C6-C7 166°; C4-C6-C7-F8 -74°; hydrogen bond O14-H···N11 1.89 Å | 11.1 |
| 4 | C1-C2-O3-C4 -176°; C2-O3-C4-O5 -67°; O3-C4-O5-H23 -67°; O3-C4-C6-C7 -67°; C4-C6-C7-F8 180°; hydrogen bond N16-H···O3 2.16 Å | 14.1 |
| 5 | C1-C2-O3-C4 -176°; C2-O3-C4-O5 -66°; O3-C4-O5-H23 -170°; O3-C4-C6-C7 -178°; C4-C6-C7-F8 54°; hydrogen bond O5-H···N16 2.05 Å | 20.2 |

CCO[C@H](O)C[C@@H]1[C@@H](NOC(N)=O)[C@](NN)(C(F)F)[C@@H]1OCC:

| conformer | shape | relative energy (kJ/mol) |
| --- | --- | --- |
| 1 | C1-C2-O3-C4 -178°; C2-O3-C4-O5 -75°; O3-C4-O5-H30 -60°; O3-C4-C6-C7 -60°; C4-C6-C7-C8 -54° | 0.0 |
| 2 | C1-C2-O3-C4 101°; C2-O3-C4-O5 -61°; O3-C4-O5-H30 -87°; O3-C4-C6-C7 38°; C4-C6-C7-C8 170°; hydrogen bond O5-H···O21 1.84 Å | 5.4 |
| 3 | C1-C2-O3-C4 178°; C2-O3-C4-O5 52°; O3-C4-O5-H30 -92°; O3-C4-C6-C7 -55°; C4-C6-C7-C8 -161° | 8.4 |
| 4 | C1-C2-O3-C4 -86°; C2-O3-C4-O5 -84°; O3-C4-O5-H30 73°; O3-C4-C6-C7 -177°; C4-C6-C7-C8 175°; hydrogen bond N16-H···O13 2.20 Å | 14.6 |
| 5 | C1-C2-O3-C4 66°; C2-O3-C4-O5 -94°; O3-C4-O5-H30 74°; O3-C4-C6-C7 -176°; C4-C6-C7-C8 -66°; hydrogen bond N9-H···O5 2.29 Å; hydrogen bond N9-H···O13 2.00 Å | 15.0 |

CCO[C@H]1[C@H](C[C@@H](O)OCC)[C@H](NOC(N)=O)[C@]1(NN)C(F)F:

| conformer | shape | relative energy (kJ/mol) |
| --- | --- | --- |
| 1 | C1-C2-O3-C4 -169°; C2-O3-C4-C5 162°; C4-C5-C6-C7 76°; C5-C6-C7-O8 -60°; C6-C7-O8-H34 57°; hydrogen bond O8-H···O3 1.90 Å | 0.0 |
| 2 | C1-C2-O3-C4 -80°; C2-O3-C4-C5 158°; C4-C5-C6-C7 -174°; C5-C6-C7-O8 76°; C6-C7-O8-H34 60°; hydrogen bond N13-H···O8 2.10 Å | 16.0 |
| 3 | C1-C2-O3-C4 -180°; C2-O3-C4-C5 166°; C4-C5-C6-C7 174°; C5-C6-C7-O8 63°; C6-C7-O8-H34 176°; hydrogen bond N13-H···O8 2.09 Å | 17.4 |
| 4 | C1-C2-O3-C4 -179°; C2-O3-C4-C5 175°; C4-C5-C6-C7 180°; C5-C6-C7-O8 79°; C6-C7-O8-H34 -101°; hydrogen bond O8-H···O17 2.02 Å; hydrogen bond N13-H···O8 2.00 Å; hydrogen bond N20-H···O3 2.24 Å | 29.9 |
| 5 | C1-C2-O3-C4 78°; C2-O3-C4-C5 74°; C4-C5-C6-C7 67°; C5-C6-C7-O8 61°; C6-C7-O8-H34 161° | 35.4 |

CCO[C@H](O)CN(C(C)=O)[C@]1(C)CCC[C@@H](F)C1:

| conformer | shape | relative energy (kJ/mol) |
| --- | --- | --- |
| 1 | C1-C2-O3-C4 -180°; C2-O3-C4-O5 -64°; O3-C4-O5-H25 -68°; O3-C4-C6-N7 80°; C4-C6-N7-C8 87°; N7 on C11 equatorial; C12 on C11 axial; F17 on C16 axial | 0.0 |
| 2 | C1-C2-O3-C4 -166°; C2-O3-C4-O5 65°; O3-C4-O5-H25 66°; O3-C4-C6-N7 -163°; C4-C6-N7-C8 -92°; N7 on C11 equatorial; C12 on C11 axial; F17 on C16 axial | 4.0 |
| 3 | C1-C2-O3-C4 -80°; C2-O3-C4-O5 -70°; O3-C4-O5-H25 114°; O3-C4-C6-N7 -179°; C4-C6-N7-C8 -89°; N7 on C11 equatorial; C12 on C11 axial; F17 on C16 axial | 5.7 |
| 4 | C1-C2-O3-C4 -80°; C2-O3-C4-O5 -64°; O3-C4-O5-H25 -80°; O3-C4-C6-N7 102°; C4-C6-N7-C8 -98°; N7 on C11 equatorial; C12 on C11 axial; F17 on C16 axial | 9.8 |
| 5 | C1-C2-O3-C4 179°; C2-O3-C4-O5 -64°; O3-C4-O5-H25 -63°; O3-C4-C6-N7 73°; C4-C6-N7-C8 -86° | 14.4 |

CCO[C@H](O)CN(C(C)=O)[C@@]1(C)CCC[C@H](F)C1:

| conformer | shape | relative energy (kJ/mol) |
| --- | --- | --- |
| 1 | C1-C2-O3-C4 -78°; C2-O3-C4-O5 -63°; O3-C4-O5-H25 -88°; O3-C4-C6-N7 175°; C4-C6-N7-C8 -86°; N7 on C11 equatorial; C12 on C11 axial; F17 on C16 axial; hydrogen bond O5-H···O10 1.92 Å | 0.0 |
| 2 | C1-C2-O3-C4 -173°; C2-O3-C4-O5 -66°; O3-C4-O5-H25 86°; O3-C4-C6-N7 -169°; C4-C6-N7-C8 80°; N7 on C11 equatorial; C12 on C11 axial; F17 on C16 axial | 0.0 |
| 3 | C1-C2-O3-C4 -169°; C2-O3-C4-O5 -65°; O3-C4-O5-H25 76°; O3-C4-C6-N7 54°; C4-C6-N7-C8 -84°; N7 on C11 equatorial; C12 on C11 axial; F17 on C16 axial | 0.2 |
| 4 | C1-C2-O3-C4 179°; C2-O3-C4-O5 -73°; O3-C4-O5-H25 -56°; O3-C4-C6-N7 -74°; C4-C6-N7-C8 -81° | 2.3 |
| 5 | C1-C2-O3-C4 -174°; C2-O3-C4-O5 -68°; O3-C4-O5-H25 159°; O3-C4-C6-N7 173°; C4-C6-N7-C8 -89° | 8.0 |

CCO[C@H](O)CN(C(C)=O)[C@@]1(C)CCC[C@@H](F)C1:

| conformer | shape | relative energy (kJ/mol) |
| --- | --- | --- |
| 1 | C1-C2-O3-C4 -82°; C2-O3-C4-O5 -71°; O3-C4-O5-H25 -56°; O3-C4-C6-N7 -66°; C4-C6-N7-C8 90°; N7 on C11 equatorial; C12 on C11 axial; F17 on C16 equatorial | 0.0 |
| 2 | C1-C2-O3-C4 178°; C2-O3-C4-O5 -63°; O3-C4-O5-H25 -86°; O3-C4-C6-N7 34°; C4-C6-N7-C8 76°; N7 on C11 equatorial; C12 on C11 axial; F17 on C16 equatorial; hydrogen bond O5-H···O10 1.79 Å | 0.0 |
| 3 | C1-C2-O3-C4 99°; C2-O3-C4-O5 -81°; O3-C4-O5-H25 69°; O3-C4-C6-N7 -72°; C4-C6-N7-C8 -79°; N7 on C11 equatorial; C12 on C11 axial; F17 on C16 equatorial | 10.7 |
| 4 | C1-C2-O3-C4 -179°; C2-O3-C4-O5 -65°; O3-C4-O5-H25 -71°; O3-C4-C6-N7 86°; C4-C6-N7-C8 -94° | 16.9 |
| 5 | C1-C2-O3-C4 -172°; C2-O3-C4-O5 -67°; O3-C4-O5-H25 93°; O3-C4-C6-N7 -174°; C4-C6-N7-C8 -92° | 17.7 |